Calculated geometry (isolated molecules, Å, at the energy minimum):

18
C7H9NO
C 0.450 0.019 -0.168
O -1.862 -2.538 -0.778
C 1.553 2.166 -0.264
C 0.504 -2.684 -1.022
H -1.292 -0.494 0.915
N 1.376 -2.989 -1.716
C -0.489 1.996 1.141
H 1.224 -0.347 -0.834
C -0.504 -0.822 0.250
C -0.619 -2.264 -0.157
C 0.545 1.425 0.217
H 1.659 3.209 -0.003
H 2.290 1.738 -0.930
H -0.291 3.048 1.334
H -1.488 1.907 0.714
H -0.495 1.467 2.095
H -0.602 -2.901 0.727
H -1.957 -1.936 -1.522

Structure: C=C(C)/C=C/[C@@H](O)C#N